Enthalpies of isomers (calculated, isolated molecules, 298.15 K, ±0.2 kcal/mol)

C10H16ClN2O3P:

| isomer | enthalpy above the lowest of these (kcal/mol) |
| --- | --- |
| CP(C)NC(=O)[C@]1(Cl)C[C@H]2C[C@H]2[C@H]([N+](=O)[O-])C1 | 0.0 |
| CP(C)NC(=O)[C@]1(Cl)C[C@H]2C[C@@H]2[C@@H]([N+](=O)[O-])C1 | 26.9 |
| CP(C)NC(=O)[C@]1(Cl)C[C@@H]2C[C@H]2[C@H]([N+](=O)[O-])C1 | 27.3 |

C8H10OS:

| isomer | enthalpy above the lowest of these (kcal/mol) |
| --- | --- |
| C#C/C=C/OCC(=C)SC | 0.0 |
| C#C/C=C\OCC(=C)SC | 0.1 |

C6H10N2O2:

| isomer | enthalpy above the lowest of these (kcal/mol) |
| --- | --- |
| O=[N+]([O-])C/N=C/C1CCC1 | 0.0 |
| O=[N+]([O-])C/N=C\C1CCC1 | 2.7 |

C11H16N4O3S:

| isomer | enthalpy above the lowest of these (kcal/mol) |
| --- | --- |
| O=C(COc1nnno1)N[C@H]1C[C@@H]2CCCC[C@H]2S1 | 0.0 |
| O=C(COc1nnno1)N[C@H]1C[C@H]2CCCC[C@H]2S1 | 1.0 |
| O=C(COc1nnno1)N[C@H]1C[C@H]2CCCC[C@@H]2S1 | 1.7 |
| O=C(COc1nnno1)N[C@H]1C[C@@H]2CCCC[C@@H]2S1 | 4.3 |